## Calculated bonds broken and formed (gas phase, 298.15 K, bond dissociation enthalpies in kcal/mol, machine-learned potential, ±0.5 kcal/mol)

C#CCC=C(C(N)=O)C1CC1 + [H][H] → C1CC1 + C#CCC=CC(N)=O
Broken: C-C in C#CCC=C(C(N)=O)C1CC1 109.2, H-H in [H][H] 104.1
Formed: C-H in C1CC1 108.7, C-H in C#CCC=CC(N)=O 111.4
ΔH = 213.3 - 220.1 = -6.8 kcal/mol